Calculated effects of one substituent (gas phase, 298.15 K, ±1.8 kJ/mol)

Bond dissociation enthalpy

| substituent | molecule | product | bond dissociation enthalpy (kJ/mol) |
| --- | --- | --- | --- |
| mercapto | N=C(S)CCN | N=[C]S + [CH2]CN | 367.6 |
| propynyl | CC#CC(=N)CCN | CC#C[C]=N + [CH2]CN | 367.8 |
| 4-aminophenyl | N=C(CCN)c1ccc(N)cc1 | N=[C]c1ccc(N)cc1 + [CH2]CN | 368.9 |
| isopropenyl | C=C(C)C(=N)CCN | C=C(C)[C]=N + [CH2]CN | 370.0 |
| H | N=CCCN | [CH]=N + [CH2]CN | 377.1 |
| chloromethyl | N=C(CCl)CCN | N=[C]CCl + [CH2]CN | 386.5 |
| oxiranyl | N=C(CCN)C1CO1 | N=[C]C1CO1 + [CH2]CN | 388.7 |
| methylsulfinyl | CS(=O)C(=N)CCN | CS(=O)[C]=N + [CH2]CN | 393.2 |
| methoxy | COC(=N)CCN | CO[C]=N + [CH2]CN | 398.3 |

| substituent | molecule | product | bond dissociation enthalpy (kJ/mol) |
| --- | --- | --- | --- |
| 4-cyanophenyl | N#Cc1ccc(CC(Cl)C=O)cc1 | [CH2]c1ccc(C#N)cc1 + O=C[CH]Cl | 277.6 |
| 4-chlorophenyl | O=CC(Cl)Cc1ccc(Cl)cc1 | O=C[CH]Cl + [CH2]c1ccc(Cl)cc1 | 279.9 |
| propynyl | CC#CCC(Cl)C=O | [CH2]C#CC + O=C[CH]Cl | 282.1 |
| amino | NCC(Cl)C=O | [CH2]N + O=C[CH]Cl | 307.6 |
| hydroxy | O=CC(Cl)CO | O=C[CH]Cl + [CH2]O | 325.6 |
| tert-butyl | CC(C)(C)CC(Cl)C=O | [CH2]C(C)(C)C + O=C[CH]Cl | 328.4 |
| chloromethyl | O=CC(Cl)CCCl | O=C[CH]Cl + [CH2]CCl | 333.5 |
| H | CC(Cl)C=O | [CH3] + O=C[CH]Cl | 335.6 |

Hydrogenation of the C=O bond with [H][H]

| substituent | molecule | product | reaction enthalpy (kJ/mol) |
| --- | --- | --- | --- |
| H | CC(=O)OCC=O | CC(=O)OCCO | -83.6 |
| cyanomethyl | CC(=O)OCC(=O)CC#N | CC(=O)OCC(O)CC#N | -82.9 |
| trimethylsilyl | CC(=O)OCC(=O)[Si](C)(C)C | CC(=O)OCC(O)[Si](C)(C)C | -82.9 |
| chloromethyl | CC(=O)OCC(=O)CCl | CC(=O)OCC(O)CCl | -82.4 |
| fluoromethyl | CC(=O)OCC(=O)CF | CC(=O)OCC(O)CF | -80.7 |
| carboxymethyl | CC(=O)OCC(=O)CC(=O)O | CC(=O)OCC(O)CC(=O)O | -77.5 |
| 4-nitrophenyl | CC(=O)OCC(=O)c1ccc([N+](=O)[O-])cc1 | CC(=O)OCC(O)c1ccc([N+](=O)[O-])cc1 | -71.0 |
| aminomethyl | CC(=O)OCC(=O)CN | CC(=O)OCC(O)CN | -70.7 |
| 4-(trifluoromethyl)phenyl | CC(=O)OCC(=O)c1ccc(C(F)(F)F)cc1 | CC(=O)OCC(O)c1ccc(C(F)(F)F)cc1 | -68.0 |
| ethyl | CCC(=O)COC(C)=O | CCC(O)COC(C)=O | -66.6 |
| 4-methylphenyl | CC(=O)OCC(=O)c1ccc(C)cc1 | CC(=O)OCC(O)c1ccc(C)cc1 | -60.3 |